Conformers (computed, gas phase, atoms numbered as in the SMILES, hydrogens last, from a machine-learned potential, ±0.4 kJ/mol)

COCS(=O)(=O)[C@]1(C#C[C@H]2[C@@H](N)OO[C@H]2F)CC[C@H]1N

conformer: shape, energy above the lowest (kJ/mol)
- 1: C1-O2-C3-S4 -77°; O2-C3-S4-O5 59°; C3-S4-C7-C8 70°; C10-C11-N12-H28 178°; C18-C19-N20-H36 -179°, 0.00
- 2: C1-O2-C3-S4 180°; O2-C3-S4-O5 169°; C3-S4-C7-C8 53°; C10-C11-N12-H28 177°; C18-C19-N20-H36 -179°, 4.12
- 3: C1-O2-C3-S4 129°; O2-C3-S4-O5 -178°; C3-S4-C7-C8 -52°; C10-C11-N12-H28 58°; C18-C19-N20-H36 -86°, 13.43
- 4: C1-O2-C3-S4 84°; O2-C3-S4-O5 -154°; C3-S4-C7-C8 -59°; C10-C11-N12-H28 30°; C18-C19-N20-H36 66°; hydrogen bond N12-H···O2 2.22 Å, 16.44
- 5: C1-O2-C3-S4 82°; O2-C3-S4-O5 57°; C3-S4-C7-C8 48°; C10-C11-N12-H28 53°; C18-C19-N20-H36 172°, 21.67

COCS(=O)(=O)[C@]1(C#C[C@H]2[C@@H](N)OO[C@H]2F)CC[C@@H]1N

- 1: C1-O2-C3-S4 87°; O2-C3-S4-O5 -59°; C3-S4-C7-C8 -52°; C10-C11-N12-H28 179°; C18-C19-N20-H36 -33°, 0.00
- 2: C1-O2-C3-S4 69°; O2-C3-S4-O5 31°; C3-S4-C7-C8 -54°; C10-C11-N12-H28 56°; C18-C19-N20-H36 -31°, 1.74
- 3: C1-O2-C3-S4 77°; O2-C3-S4-O5 -62°; C3-S4-C7-C8 -74°; C10-C11-N12-H28 54°; C18-C19-N20-H36 72°, 11.30
- 4: C1-O2-C3-S4 81°; O2-C3-S4-O5 -170°; C3-S4-C7-C8 -54°; C10-C11-N12-H28 -88°; C18-C19-N20-H36 -59°, 13.82
- 5: C1-O2-C3-S4 83°; O2-C3-S4-O5 -155°; C3-S4-C7-C8 -174°; C10-C11-N12-H28 54°; C18-C19-N20-H36 -172°; hydrogen bond N20-H···O2 2.21 Å, 22.28

N[C@]12C[C@H](Br)CNC[C@H](C(=O)O)[C@@]1(C=O)C[C@H](F)N2

- 1: H20-N1-C2-C3 -148°; C8-C9-C10-O11 111°; C9-C10-O12-H31 -7°; C9-C13-C14-O15 48°; hydrogen bond O12-H···O15 1.74 Å, 0.00
- 2: H20-N1-C2-C3 67°; C8-C9-C10-O11 -118°; C9-C10-O12-H31 -180°; C9-C13-C14-O15 2°; hydrogen bond N1-H···O11 2.24 Å, 9.43
- 3: H20-N1-C2-C3 -68°; C8-C9-C10-O11 114°; C9-C10-O12-H31 -8°; C9-C13-C14-O15 13°; hydrogen bond N1-H···N7 2.14 Å; hydrogen bond O12-H···O15 1.72 Å, 10.76
- 4: H20-N1-C2-C3 -70°; C8-C9-C10-O11 -112°; C9-C10-O12-H31 -179°; C9-C13-C14-O15 -1°; hydrogen bond N1-H···O11 2.13 Å, 12.69
- 5: H20-N1-C2-C3 -153°; C8-C9-C10-O11 -98°; C9-C10-O12-H31 -176°; C9-C13-C14-O15 -27°, 19.46

N[C@]12C[C@@H](Br)CNC[C@H](C(=O)O)[C@@]1(C=O)C[C@@H](F)N2

- 1: H20-N1-C2-C3 61°; C8-C9-C10-O11 115°; C9-C10-O12-H31 -8°; C9-C13-C14-O15 10°; hydrogen bond N1-H···N7 2.10 Å; hydrogen bond O12-H···O15 1.75 Å, 0.00
- 2: H20-N1-C2-C3 -169°; C8-C9-C10-O11 -23°; C9-C10-O12-H31 177°; C9-C13-C14-O15 111°, 12.52
- 3: H20-N1-C2-C3 -48°; C8-C9-C10-O11 -91°; C9-C10-O12-H31 -176°; C9-C13-C14-O15 -153°; hydrogen bond N1-H···O15 2.03 Å, 12.98
- 4: H20-N1-C2-C3 -170°; C8-C9-C10-O11 141°; C9-C10-O12-H31 -177°; C9-C13-C14-O15 112°, 14.62
- 5: H20-N1-C2-C3 174°; C8-C9-C10-O11 -43°; C9-C10-O12-H31 10°; C9-C13-C14-O15 -114°, 18.73